Distorted molecules, calculated positions (bohr) and forces (hartree/bohr, ±0.00018). Atoms in the order of the SMILES, hydrogens last

c1coc([C@H]2[C@H]3CCC[C@H]32)c1:

Energy above the relaxed shape: 0.0535 hartree

23
positions, forces
C 5.614 1.293 0.656 -0.0075 0.0134 0.0275
C 4.179 3.490 0.618 0.0218 -0.0318 -0.0041
O 1.927 3.218 -0.609 0.0358 -0.0401 -0.0074
C 2.066 0.613 -1.404 -0.1164 0.0474 -0.0074
C -0.320 -0.267 -2.632 0.0446 0.0242 -0.0537
C -2.074 -2.241 -1.777 0.0242 -0.0005 0.0239
C -1.756 -2.900 0.959 -0.0443 -0.0626 -0.0089
C -1.851 -0.575 2.390 -0.0792 0.0278 0.0474
C -3.307 1.339 0.739 -0.0459 -0.0471 -0.0073
C -2.915 0.411 -1.996 -0.0025 0.0105 0.0661
C 3.953 -0.572 -0.444 0.0849 -0.0473 0.0074
H 7.436 0.910 1.702 -0.0270 0.0104 -0.0179
H 4.668 5.277 1.300 0.0008 0.0240 0.0070
H -0.096 -0.116 -4.690 0.0012 -0.0091 0.0053
H -2.548 -3.600 -3.093 -0.0124 -0.0272 -0.0219
H -0.140 -3.993 1.414 0.0203 -0.0112 -0.0020
H -3.415 -4.225 1.452 0.0207 0.0206 -0.0039
H -0.191 0.163 2.970 0.0622 0.0200 0.0093
H -2.888 -0.822 4.310 0.0127 0.0021 -0.0319
H -5.383 1.085 1.216 0.0197 0.0039 -0.0085
H -2.922 3.233 1.034 0.0150 0.0367 0.0062
H -4.242 0.877 -3.345 -0.0198 0.0147 -0.0289
H 4.446 -2.593 -0.756 -0.0088 0.0213 0.0037

CC(=O)CC=C(C)C:

Energy above the relaxed shape: 0.2129 hartree

20
positions, forces
C 1.108 -4.274 -1.248 0.1141 -0.1227 -0.2378
C 2.532 -2.351 -2.824 0.0269 0.1101 -0.0008
O 4.723 -2.233 -3.558 -0.0117 -0.0469 0.0079
C 1.266 0.491 -3.156 -0.1153 -0.1447 0.1587
C 1.141 1.627 -0.244 0.2038 0.0039 -0.2002
C -0.640 1.597 1.160 -0.1862 0.0229 0.1870
C -3.537 0.609 1.201 0.1186 0.0308 -0.2083
C -0.341 2.986 3.765 -0.0159 0.0110 -0.0254
H 0.545 -3.665 0.252 -0.0703 0.0689 0.1745
H 2.723 -5.897 -1.172 -0.0459 0.0327 0.0099
H -0.355 -4.969 -2.718 0.0142 0.0071 0.0353
H 1.924 1.475 -4.526 0.0482 0.0662 -0.0857
H -0.776 -0.310 -3.396 0.0253 0.0328 -0.0110
H 3.124 2.576 0.098 -0.0451 -0.0176 0.0051
H -3.586 -0.747 2.351 -0.0185 -0.1042 0.0974
H -4.611 2.162 1.248 -0.0480 0.0498 0.0108
H -3.583 -0.319 -1.144 -0.0140 0.0237 0.0730
H -1.549 4.745 3.918 0.0017 -0.0298 0.0028
H -0.356 1.693 5.306 -0.0230 -0.0102 0.0152
H 1.462 3.713 4.037 0.0412 0.0162 -0.0083

N#CC/C=C\[C@H](O)c1ccco1:

Energy above the relaxed shape: 0.4037 hartree

21
positions, forces
N 5.067 2.978 4.104 -0.0132 -0.0730 -0.0543
C 4.652 1.097 2.883 0.0369 0.1742 0.1292
C 3.922 -1.053 1.853 -0.0943 -0.0355 -0.0964
C 1.925 -2.719 2.833 -0.0715 0.0213 0.0212
C -0.509 -3.012 1.783 0.0783 -0.0158 -0.0184
C -1.420 -2.731 -0.880 0.3161 0.2057 0.1035
O 0.863 -3.320 -2.980 0.1968 -0.1095 0.4471
C -1.848 0.729 -1.046 -0.0470 -0.4174 -0.2805
C -1.520 2.115 0.547 -0.0198 0.2954 0.0491
C -2.618 4.446 -1.036 -0.0216 -0.0322 -0.0248
C -3.649 3.502 -3.251 0.0248 0.0208 0.0035
O -3.060 0.856 -3.459 0.0090 0.0746 0.0509
H 5.334 -2.149 1.494 0.1003 -0.0682 -0.0166
H 3.463 -0.524 -0.150 -0.0063 -0.0064 0.0101
H 2.143 -3.222 4.903 -0.0056 0.0016 -0.0287
H -1.496 -4.147 2.981 -0.0414 -0.0291 0.0281
H -2.731 -3.365 -1.593 -0.2481 -0.1287 -0.1145
H 0.123 -2.960 -4.125 -0.2461 0.1230 -0.4002
H -1.201 2.391 2.242 0.0427 0.0115 0.1577
H -2.749 6.383 -0.566 0.0020 0.0140 0.0108
H -4.394 4.652 -4.895 0.0081 -0.0265 0.0229